Relaxed molecules: calculated positions (Å); atoms in the order of the SMILES, hydrogens last

C=C[C@H](CC(=O)O)N/C=C\c1ccc(Cl)cc1

Bonds of each atom but hydrogen, with their lengths:
C1: C2 1.33, H18 1.08, H19 1.08
C2: C1 1.33, C3 1.51, H20 1.08
C3: C2 1.51, C4 1.53, N8 1.46, H21 1.09
C4: C3 1.53, C5 1.50, H22 1.09, H23 1.09
C5: C4 1.50, O6 1.21, O7 1.34
O6: C5 1.21
O7: C5 1.34, H24 0.96
N8: C3 1.46, C9 1.39, H25 1.02
C9: N8 1.39, C10 1.35, H26 1.08
C10: C9 1.35, C11 1.46, H27 1.08
C11: C10 1.46, C12 1.39, C17 1.41
C12: C11 1.39, C13 1.38, H28 1.08
C13: C12 1.38, C14 1.38, H29 1.08
C14: C13 1.38, Cl15 1.74, C16 1.38
Cl15: C14 1.74
C16: C14 1.38, C17 1.38, H30 1.08
C17: C11 1.41, C16 1.38, H31 1.09

Double bonds: C1=C2, C5=O6, C9=C10
Aromatic bonds: C11:C12, C11:C17, C12:C13, C13:C14, C14:C16, C16:C17

Angles: C1–C2–C3 126°, C2–C3–C4 114°, C2–C3–N8 109°, C4–C3–N8 113°, C3–C4–C5 114°, C4–C5–O6 126°, C4–C5–O7 112°, O6–C5–O7 122°, C3–N8–C9 117°, N8–C9–C10 128°, C9–C10–C11 127°, C10–C11–C12 124°, C10–C11–C17 119°, C12–C11–C17 117°, C11–C12–C13 122°, C12–C13–C14 119°, C13–C14–Cl15 120°, C13–C14–C16 121°, Cl15–C14–C16 119°, C14–C16–C17 119°, C11–C17–C16 122°

atom x y z
C1 0.49 -3.61 -2.00
C2 1.10 -2.43 -1.89
C3 1.48 -1.75 -0.60
C4 0.90 -2.41 0.65
C5 -0.60 -2.39 0.70
O6 -1.32 -1.57 0.18
O7 -1.10 -3.41 1.42
N8 1.16 -0.33 -0.69
C9 1.84 0.52 0.17
C10 1.41 1.68 0.71
C11 0.11 2.31 0.52
C12 -0.64 2.20 -0.65
C13 -1.87 2.82 -0.79
C14 -2.37 3.57 0.26
Cl15 -3.92 4.35 0.10
C16 -1.65 3.73 1.43
C17 -0.42 3.11 1.55
H18 0.20 -4.20 -1.14
H19 0.28 -4.03 -2.97
H20 1.37 -1.88 -2.78
H21 2.57 -1.80 -0.52
H22 1.25 -3.44 0.75
H23 1.25 -1.87 1.53
H24 -2.05 -3.29 1.44
H25 0.15 -0.19 -0.69
H26 2.84 0.18 0.41
H27 2.11 2.18 1.37
H28 -0.24 1.65 -1.49
H29 -2.44 2.72 -1.70
H30 -2.05 4.33 2.24
H31 0.15 3.23 2.47

C=C/C=C(/C(=O)[N+](=O)[O-])c1ccco1

Bonds of each atom but hydrogen, with their lengths:
C1: C2 1.33, H15 1.08, H16 1.09
C2: C1 1.33, C3 1.45, H17 1.09
C3: C2 1.45, C4 1.35, H18 1.08
C4: C3 1.35, C5 1.48, C10 1.45
C5: C4 1.48, O6 1.19, N7 1.53
O6: C5 1.19
N7: C5 1.53, O8 1.21, O9 1.22
O8: N7 1.21
O9: N7 1.22
C10: C4 1.45, C11 1.37, O14 1.36
C11: C10 1.37, C12 1.43, H19 1.08
C12: C11 1.43, C13 1.35, H20 1.07
C13: C12 1.35, O14 1.36, H21 1.07
O14: C10 1.36, C13 1.36

Double bonds: C1=C2, C3=C4, C5=O6, N7=O8
Aromatic bonds: C10:C11, C10:O14, C11:C12, C12:C13, C13:O14

Angles: C1–C2–C3 122°, C2–C3–C4 126°, C3–C4–C5 115°, C3–C4–C10 126°, C5–C4–C10 119°, C4–C5–O6 128°, C4–C5–N7 115°, O6–C5–N7 117°, C5–N7–O8 118°, C5–N7–O9 115°, O8–N7–O9 127°, C4–C10–C11 134°, C4–C10–O14 116°, C11–C10–O14 110°, C10–C11–C12 106°, C11–C12–C13 106°, C12–C13–O14 111°, C10–O14–C13 107°

atom x y z
C1 2.85 -2.33 0.27
C2 1.88 -1.42 0.38
C3 0.61 -1.57 -0.30
C4 -0.38 -0.65 -0.33
C5 -1.62 -1.08 -1.02
O6 -1.97 -2.19 -1.29
N7 -2.52 0.06 -1.50
O8 -3.70 0.00 -1.23
O9 -1.96 0.92 -2.16
C10 -0.32 0.68 0.25
C11 0.65 1.64 0.31
C12 0.06 2.75 0.99
C13 -1.21 2.39 1.28
O14 -1.46 1.13 0.84
H15 3.79 -2.22 0.80
H16 2.73 -3.21 -0.36
H17 2.02 -0.54 1.01
H18 0.44 -2.50 -0.82
H19 1.64 1.57 -0.11
H20 0.52 3.69 1.22
H21 -2.03 2.88 1.77

C=COCC(=O)OC

Bonds of each atom but hydrogen, with their lengths:
C1: C2 1.33, H9 1.07, H10 1.08
C2: C1 1.33, O3 1.36, H11 1.09
O3: C2 1.36, C4 1.41
C4: O3 1.41, C5 1.52, H12 1.08, H13 1.09
C5: C4 1.52, O6 1.21, O7 1.33
O6: C5 1.21
O7: C5 1.33, C8 1.43
C8: O7 1.43, H14 1.08, H15 1.09, H16 1.09

Double bonds: C1=C2, C5=O6

Angles: C1–C2–O3 128°, C2–O3–C4 115°, O3–C4–C5 115°, C4–C5–O6 123°, C4–C5–O7 112°, O6–C5–O7 125°, C5–O7–C8 114°

atom x y z
C1 -0.29 -1.78 1.27
C2 0.28 -0.77 1.92
O3 0.04 0.56 1.78
C4 -0.95 0.90 0.84
C5 -0.55 0.67 -0.61
O6 -1.35 0.43 -1.48
O7 0.76 0.80 -0.80
C8 1.18 0.59 -2.15
H9 0.02 -2.78 1.51
H10 -1.05 -1.65 0.51
H11 1.05 -0.92 2.67
H12 -1.14 1.96 0.96
H13 -1.88 0.35 1.01
H14 0.93 -0.41 -2.47
H15 2.26 0.73 -2.14
H16 0.71 1.32 -2.81

CCc1nccc(N(C)C)n1

Bonds of each atom but hydrogen, with their lengths:
C1: C2 1.53, H12 1.09, H13 1.09, H14 1.09
C2: C1 1.53, C3 1.50, H15 1.08, H16 1.08
C3: C2 1.50, N4 1.33, N11 1.34
N4: C3 1.33, C5 1.34
C5: N4 1.34, C6 1.38, H17 1.08
C6: C5 1.38, C7 1.41, H18 1.08
C7: C6 1.41, N8 1.35, N11 1.34
N8: C7 1.35, C9 1.45, C10 1.46
C9: N8 1.45, H19 1.09, H20 1.09, H21 1.09
C10: N8 1.46, H22 1.09, H23 1.09, H24 1.08
N11: C3 1.34, C7 1.34

Aromatic bonds: C3:N4, C3:N11, N4:C5, C5:C6, C6:C7, C7:N11

Angles: C1–C2–C3 110°, C2–C3–N4 118°, C2–C3–N11 116°, N4–C3–N11 126°, C3–N4–C5 115°, N4–C5–C6 123°, C5–C6–C7 117°, C6–C7–N8 122°, C6–C7–N11 120°, N8–C7–N11 118°, C7–N8–C9 120°, C7–N8–C10 120°, C9–N8–C10 117°, C3–N11–C7 118°

atom x y z
C1 -2.66 1.15 -1.76
C2 -2.74 -0.03 -0.79
C3 -1.38 -0.63 -0.58
N4 -1.10 -1.76 -1.22
C5 0.14 -2.24 -1.03
C6 1.08 -1.62 -0.23
C7 0.68 -0.43 0.41
N8 1.50 0.24 1.25
C9 2.90 -0.12 1.32
C10 1.15 1.59 1.68
N11 -0.55 0.06 0.22
H12 -3.65 1.59 -1.91
H13 -2.28 0.83 -2.73
H14 -2.00 1.92 -1.37
H15 -3.13 0.31 0.16
H16 -3.39 -0.80 -1.19
H17 0.38 -3.15 -1.55
H18 2.06 -2.05 -0.12
H19 3.43 0.06 0.38
H20 3.37 0.47 2.10
H21 3.01 -1.17 1.59
H22 1.67 1.81 2.61
H23 1.43 2.33 0.93
H24 0.08 1.64 1.84

CCC/N=C\O

Bonds of each atom but hydrogen, with their lengths:
C1: C2 1.52, H7 1.09, H8 1.10, H9 1.09
C2: C1 1.52, C3 1.52, H10 1.09, H11 1.09
C3: C2 1.52, N4 1.45, H12 1.10, H13 1.10
N4: C3 1.45, C5 1.26
C5: N4 1.26, O6 1.35, H14 1.09
O6: C5 1.35, H15 0.97

Double bond: N4=C5

Angles: C1–C2–C3 112°, C2–C3–N4 111°, C3–N4–C5 118°, N4–C5–O6 128°

atom x y z
C1 -1.13 1.14 -1.28
C2 -1.38 0.18 -0.13
C3 -0.12 -0.57 0.27
N4 0.89 0.35 0.77
C5 2.01 -0.13 1.10
O6 2.42 -1.42 1.05
H7 -0.35 1.85 -1.02
H8 -0.81 0.60 -2.18
H9 -2.03 1.70 -1.54
H10 -1.73 0.73 0.74
H11 -2.15 -0.54 -0.40
H12 -0.37 -1.31 1.04
H13 0.25 -1.12 -0.61
H14 2.80 0.51 1.48
H15 1.70 -1.97 0.71

COc1ccc(N[C@H](C#N)C(=O)O)cc1

Bonds of each atom but hydrogen, with their lengths:
C1: O2 1.42, H16 1.09, H17 1.09, H18 1.10
O2: C1 1.42, C3 1.36
C3: O2 1.36, C4 1.39, C15 1.39
C4: C3 1.39, C5 1.38, H19 1.08
C5: C4 1.38, C6 1.40, H20 1.08
C6: C5 1.40, N7 1.41, C14 1.38
N7: C6 1.41, C8 1.43, H21 1.01
C8: N7 1.43, C9 1.48, C11 1.53, H22 1.10
C9: C8 1.48, N10 1.16
N10: C9 1.16
C11: C8 1.53, O12 1.20, O13 1.33
O12: C11 1.20
O13: C11 1.33, H23 0.97
C14: C6 1.38, C15 1.41, H24 1.07
C15: C3 1.39, C14 1.41, H25 1.08

Double bond: C11=O12
Triple bond: C9#N10
Aromatic bonds: C3:C4, C3:C15, C4:C5, C5:C6, C6:C14, C14:C15

Angles: C1–O2–C3 117°, O2–C3–C4 116°, O2–C3–C15 125°, C4–C3–C15 119°, C3–C4–C5 121°, C4–C5–C6 121°, C5–C6–N7 119°, C5–C6–C14 119°, N7–C6–C14 122°, C6–N7–C8 119°, N7–C8–C9 113°, N7–C8–C11 109°, C9–C8–C11 110°, C8–C9–N10 178°, C8–C11–O12 124°, C8–C11–O13 111°, O12–C11–O13 125°, C6–C14–C15 121°, C3–C15–C14 120°

atom x y z
C1 -1.83 4.00 -1.08
O2 -2.14 3.17 0.03
C3 -1.51 1.97 0.09
C4 -1.83 1.17 1.18
C5 -1.24 -0.07 1.34
C6 -0.31 -0.54 0.41
N7 0.25 -1.82 0.59
C8 1.54 -2.09 0.04
C9 1.48 -2.58 -1.35
N10 1.42 -2.93 -2.45
C11 2.26 -3.11 0.93
O12 1.85 -3.46 2.00
O13 3.40 -3.51 0.38
C14 0.01 0.25 -0.68
C15 -0.59 1.51 -0.85
H16 -2.10 3.52 -2.02
H17 -2.41 4.91 -0.95
H18 -0.76 4.25 -1.09
H19 -2.55 1.53 1.90
H20 -1.50 -0.68 2.19
H21 0.18 -2.18 1.53
H22 2.18 -1.19 0.03
H23 3.81 -4.14 0.99
H24 0.69 -0.09 -1.44
H25 -0.32 2.10 -1.71

N#CC/N=C/C=C\C=O

Bonds of each atom but hydrogen, with their lengths:
N1: C2 1.16
C2: N1 1.16, C3 1.47
C3: C2 1.47, N4 1.45, H10 1.10, H11 1.09
N4: C3 1.45, C5 1.28
C5: N4 1.28, C6 1.46, H12 1.09
C6: C5 1.46, C7 1.35, H13 1.08
C7: C6 1.35, C8 1.47, H14 1.08
C8: C7 1.47, O9 1.21, H15 1.11
O9: C8 1.21

Double bonds: N4=C5, C6=C7, C8=O9
Triple bond: N1#C2

Angles: N1–C2–C3 179°, C2–C3–N4 110°, C3–N4–C5 116°, N4–C5–C6 118°, C5–C6–C7 126°, C6–C7–C8 127°, C7–C8–O9 126°

atom x y z
N1 3.64 2.49 -0.28
C2 2.84 1.79 -0.74
C3 1.84 0.88 -1.31
N4 0.54 1.14 -0.72
C5 -0.03 0.13 -0.17
C6 -1.35 0.33 0.42
C7 -2.10 -0.62 1.01
C8 -1.75 -2.04 1.18
O9 -0.77 -2.58 0.73
H10 2.19 -0.15 -1.17
H11 1.78 1.08 -2.38
H12 0.42 -0.86 -0.13
H13 -1.72 1.34 0.36
H14 -3.06 -0.33 1.42
H15 -2.48 -2.63 1.77

NC(=O)CCCOC(F)(F)F

Bonds of each atom but hydrogen, with their lengths:
N1: C2 1.36, H12 1.00, H13 1.01
C2: N1 1.36, O3 1.22, C4 1.52
O3: C2 1.22
C4: C2 1.52, C5 1.53, H14 1.09, H15 1.09
C5: C4 1.53, C6 1.51, H16 1.09, H17 1.09
C6: C5 1.51, O7 1.45, H18 1.09, H19 1.09
O7: C6 1.45, C8 1.33
C8: O7 1.33, F9 1.34, F10 1.35, F11 1.32
F9: C8 1.34
F10: C8 1.35
F11: C8 1.32

Double bond: C2=O3

Angles: N1–C2–O3 122°, N1–C2–C4 115°, O3–C2–C4 123°, C2–C4–C5 111°, C4–C5–C6 113°, C5–C6–O7 107°, C6–O7–C8 115°, O7–C8–F9 113°, O7–C8–F10 113°, O7–C8–F11 109°, F9–C8–F10 106°, F9–C8–F11 108°, F10–C8–F11 108°

atom x y z
N1 2.12 -1.03 -1.73
C2 1.17 -0.06 -1.62
O3 1.43 1.12 -1.76
C4 -0.24 -0.57 -1.37
C5 -1.13 0.52 -0.78
C6 -0.72 0.93 0.61
O7 -0.86 -0.24 1.45
C8 -0.50 -0.07 2.72
F9 -1.19 0.90 3.34
F10 0.80 0.25 2.85
F11 -0.70 -1.20 3.37
H12 3.06 -0.76 -1.92
H13 1.90 -2.00 -1.57
H14 -0.64 -0.90 -2.33
H15 -0.21 -1.44 -0.71
H16 -2.16 0.17 -0.76
H17 -1.08 1.40 -1.42
H18 -1.36 1.72 0.99
H19 0.32 1.26 0.63